A relaxed molecule, calculated positions (Å). Atoms in no particular order

atom x y z
H1 -3.587 0.894 -0.320
H2 3.668 -0.702 1.945
H3 -0.199 0.750 0.979
O4 -1.638 2.889 -0.594
H5 -2.393 1.051 0.979
C6 -0.103 -0.313 0.809
H7 -1.942 0.656 -2.780
C8 -2.534 0.773 -0.065
H9 1.096 -2.051 1.129
C10 -1.182 1.210 -2.233
C11 3.468 -0.970 0.903
H12 -0.931 -2.085 0.008
C13 -1.048 -1.026 0.195
H14 1.358 -0.757 2.308
H15 4.238 -0.541 0.269
H16 3.494 -2.061 0.813
C17 1.163 -0.962 1.248
O18 -2.242 -0.593 -0.283
H19 -0.807 2.039 -2.824
H20 -0.369 0.516 -2.014
O21 2.231 -0.452 0.472
C22 -1.742 1.735 -0.944

SMILES: COC/C=C/OCC(C)=O